Bonds broken and formed, computed (gas phase, 298.15 K, bond dissociation enthalpies in kJ/mol, from a machine-learned potential, ±3 kJ/mol)

CC(C)(C)N1CCC(c2ccccc2)C1 + C -> CC1CCN(C(C)(C)C)C1 + c1ccccc1
Broken: C-C in CC(C)(C)N1CCC(c2ccccc2)C1 421.0, C-H in C 438.0
Formed: C-C in CC1CCN(C(C)(C)C)C1 364.1, C-H in c1ccccc1 471.0
ΔH = 859.0 - 835.1 = 23.9 kJ/mol